Computed isomers of C7H9F3O2 (isolated molecules, 298.15 K, ±0.2 kcal/mol):

| isomer | ΔH relative to the lowest isomer listed (kcal/mol) |
| --- | --- |
| OCC/C=C\C=C/OC(F)(F)F | 0.4 |
| OCC/C=C/C=C\OC(F)(F)F | 0.9 |
| OCC/C=C\C=C\OC(F)(F)F | 2.2 |
| OCC/C=C/C=C/OC(F)(F)F | 0.0 |